Bond lengths and angles, calculated (gas phase, atoms numbered as in the SMILES, hydrogens last):

C[C@@H](OO)[Si](C)(C)C:

bond,length (Å)
C1-C2,1.520
C2-O3,1.422
O3-O4,1.466
C2-Si5,1.904
Si5-C6,1.868
Si5-C7,1.865
Si5-C8,1.862

angle,value (degrees)
C1-C2-O3,112.3
C1-C2-Si5,114.3
O3-C2-Si5,104.2
C2-O3-O4,107.9
C2-Si5-C6,107.1
C2-Si5-C7,109.3
C2-Si5-C8,108.8
C6-Si5-C7,110.4
C6-Si5-C8,110.5
C7-Si5-C8,110.7

C[C@@H](OO)c1ccc(C(F)(F)F)cc1:

bond,length (Å)
C1-C2,1.517
C2-O3,1.424
O3-O4,1.447
C2-C5,1.509
C5:C6,1.391
C6:C7,1.390
C7:C8,1.389
C8-C9,1.499
C9-F10,1.337
C9-F11,1.337
C9-F12,1.342
C8:C13,1.392
C13:C14,1.388
C14:C5,1.395

angle,value (degrees)
C1-C2-O3,104.6
C1-C2-C5,112.6
O3-C2-C5,111.2
C2-O3-O4,106.9
C2-C5-C6,120.7
C2-C5-C14,120.1
C6-C5-C14,119.2
C5-C6-C7,120.7
C6-C7-C8,119.5
C7-C8-C9,119.9
C7-C8-C13,120.4
C9-C8-C13,119.7
C8-C9-F10,111.9
C8-C9-F11,112.0

C[C@@H](OO)c1cccs1:

bond,length (Å)
C1-C2,1.517
C2-O3,1.427
O3-O4,1.444
C2-C5,1.497
C5:C6,1.366
C6:C7,1.423
C7:C8,1.364
C8:S9,1.714
S9:C5,1.723

angle,value (degrees)
C1-C2-O3,104.2
C1-C2-C5,113.5
O3-C2-C5,111.5
C2-O3-O4,107.5
C2-C5-C6,127.9
C2-C5-S9,121.1
C6-C5-S9,111.0
C5-C6-C7,113.0
C6-C7-C8,112.2
C7-C8-S9,111.8
C8-S9-C5,92.0

COC(=O)CCOO:

bond,length (Å)
C1-O2,1.435
O2-C3,1.335
C3=O4,1.210
C3-C5,1.504
C5-C6,1.520
C6-O7,1.418
O7-O8,1.446

angle,value (degrees)
C1-O2-C3,114.9
O2-C3-O4,122.6
O2-C3-C5,111.1
O4-C3-C5,126.3
C3-C5-C6,115.2
C5-C6-O7,112.4
C6-O7-O8,108.6

CS[C@@H](C)OO:

bond,length (Å)
C1-S2,1.804
S2-C3,1.819
C3-C4,1.511
C3-O5,1.413
O5-O6,1.442

angle,value (degrees)
C1-S2-C3,100.4
S2-C3-C4,114.5
S2-C3-O5,111.4
C4-C3-O5,105.6
C3-O5-O6,107.8

Cc1ccc([C@@H](C)OO)cc1:

bond,length (Å)
C1-C2,1.502
C2:C3,1.392
C3:C4,1.392
C4:C5,1.390
C5-C6,1.508
C6-C7,1.517
C6-O8,1.425
O8-O9,1.445
C5:C10,1.395
C10:C11,1.388
C11:C2,1.396

angle,value (degrees)
C1-C2-C3,121.2
C1-C2-C11,120.7
C3-C2-C11,118.2
C2-C3-C4,120.9
C3-C4-C5,120.7
C4-C5-C6,120.9
C4-C5-C10,118.7
C6-C5-C10,120.4
C5-C6-C7,112.6
C5-C6-O8,111.3
C7-C6-O8,104.5
C6-O8-O9,107.3
C5-C10-C11,120.5
C10-C11-C2,121.0